Calculated effects of one substituent (gas phase, 298.15 K, machine-learned potential, ±2 kJ/mol)

Bond dissociation enthalpy:

substituent	molecule	product	bond dissociation enthalpy (kJ/mol)
phenyl	C=Cc1ccc(-c2ccccc2)o1	C=Cc1c[c]c(-c2ccccc2)o1 + [H]	500.3
cyclopropyl	C=Cc1ccc(C2CC2)o1	C=Cc1c[c]c(C2CC2)o1 + [H]	501.0
isopropyl	C=Cc1ccc(C(C)C)o1	C=Cc1c[c]c(C(C)C)o1 + [H]	501.2
ethyl	C=Cc1ccc(CC)o1	C=Cc1c[c]c(CC)o1 + [H]	501.2
methyl	C=Cc1ccc(C)o1	C=Cc1c[c]c(C)o1 + [H]	501.3
aminomethyl	C=Cc1ccc(CN)o1	C=Cc1c[c]c(CN)o1 + [H]	501.3
H	2-vinylfuran (C=Cc1ccco1)	C=Cc1c[c]co1 + [H]	501.8
vinyl	C=Cc1ccc(C=C)o1	C=Cc1[c]cc(C=C)o1 + [H]	501.9
methylthio	C=Cc1ccc(SC)o1	C=Cc1c[c]c(SC)o1 + [H]	502.9
benzyl	C=Cc1ccc(Cc2ccccc2)o1	C=Cc1c[c]c(Cc2ccccc2)o1 + [H]	503.2
dimethylamino	C=Cc1ccc(N(C)C)o1	C=Cc1c[c]c(N(C)C)o1 + [H]	503.5
amino	C=Cc1ccc(N)o1	C=Cc1c[c]c(N)o1 + [H]	504.6
carboxy	C=Cc1ccc(C(=O)O)o1	C=Cc1c[c]c(C(=O)O)o1 + [H]	505.3
acetoxy	C=Cc1ccc(OC(C)=O)o1	C=Cc1c[c]c(OC(C)=O)o1 + [H]	506.6
chloro	C=Cc1ccc(Cl)o1	C=Cc1c[c]c(Cl)o1 + [H]	507.1
carbamoyl	C=Cc1ccc(C(N)=O)o1	C=Cc1c[c]c(C(N)=O)o1 + [H]	507.7
acetamido	C=Cc1ccc(NC(C)=O)o1	C=Cc1c[c]c(NC(C)=O)o1 + [H]	509.2
hydroxy	C=Cc1ccc(O)o1	C=Cc1c[c]c(O)o1 + [H]	509.3
fluoro	C=Cc1ccc(F)o1	C=Cc1c[c]c(F)o1 + [H]	510.2
mercapto	C=Cc1ccc(S)o1	C=Cc1c[c]c(S)o1 + [H]	511.0

substituent	molecule	product	bond dissociation enthalpy (kJ/mol)
carbamoyl	CC(=O)NCOC(=O)c1cccc(C(N)=O)c1	CC(=O)NCOC(=O)c1cc[c]c(C(N)=O)c1 + [H]	467.8
cyclopropyl	CC(=O)NCOC(=O)c1cccc(C2CC2)c1	CC(=O)NCOC(=O)c1cc[c]c(C2CC2)c1 + [H]	470.1
methyl	CC(=O)NCOC(=O)c1cccc(C)c1	CC(=O)NCOC(=O)c1cc[c]c(C)c1 + [H]	471.2
ethyl	CCc1cccc(C(=O)OCNC(C)=O)c1	CCc1[c]ccc(C(=O)OCNC(C)=O)c1 + [H]	471.3
acetyl	CC(=O)NCOC(=O)c1cccc(C(C)=O)c1	CC(=O)NCOC(=O)c1cc[c]c(C(C)=O)c1 + [H]	471.8
H	CC(=O)NCOC(=O)c1ccccc1	CC(=O)NCOC(=O)c1cc[c]cc1 + [H]	472.0
aminomethyl	CC(=O)NCOC(=O)c1cccc(CN)c1	CC(=O)NCOC(=O)c1cc[c]c(CN)c1 + [H]	472.7
methoxy	COc1cccc(C(=O)OCNC(C)=O)c1	COc1[c]ccc(C(=O)OCNC(C)=O)c1 + [H]	474.0
acetamido	CC(=O)NCOC(=O)c1cccc(NC(C)=O)c1	CC(=O)NCOC(=O)c1cc[c]c(NC(C)=O)c1 + [H]	474.4
mercapto	CC(=O)NCOC(=O)c1cccc(S)c1	CC(=O)NCOC(=O)c1cc[c]c(S)c1 + [H]	474.7
hydroxymethyl	CC(=O)NCOC(=O)c1cccc(CO)c1	CC(=O)NCOC(=O)c1cc[c]c(CO)c1 + [H]	475.2
carboxy	CC(=O)NCOC(=O)c1cccc(C(=O)O)c1	CC(=O)NCOC(=O)c1cc[c]c(C(=O)O)c1 + [H]	477.1
bromo	CC(=O)NCOC(=O)c1cccc(Br)c1	CC(=O)NCOC(=O)c1cc[c]c(Br)c1 + [H]	477.7
trifluoromethyl	CC(=O)NCOC(=O)c1cccc(C(F)(F)F)c1	CC(=O)NCOC(=O)c1cc[c]c(C(F)(F)F)c1 + [H]	478.5
chloro	CC(=O)NCOC(=O)c1cccc(Cl)c1	CC(=O)NCOC(=O)c1cc[c]c(Cl)c1 + [H]	479.5
cyano	CC(=O)NCOC(=O)c1cccc(C#N)c1	CC(=O)NCOC(=O)c1cc[c]c(C#N)c1 + [H]	480.0
methylsulfonyl	CC(=O)NCOC(=O)c1cccc(S(C)(=O)=O)c1	CC(=O)NCOC(=O)c1cc[c]c(S(C)(=O)=O)c1 + [H]	480.3
formyl	CC(=O)NCOC(=O)c1cccc(C=O)c1	CC(=O)NCOC(=O)c1cc[c]c(C=O)c1 + [H]	481.8
fluoro	CC(=O)NCOC(=O)c1cccc(F)c1	CC(=O)NCOC(=O)c1cc[c]c(F)c1 + [H]	482.6
nitro	CC(=O)NCOC(=O)c1cccc([N+](=O)[O-])c1	CC(=O)NCOC(=O)c1cc[c]c([N+](=O)[O-])c1 + [H]	484.3

Deprotonation enthalpy:

substituent	molecule	product	deprotonation enthalpy (kJ/mol)
nitro	O=C1CC(F)CN1[N+](=O)[O-]	O=C1[CH-]C(F)CN1[N+](=O)[O-]	1421.5
methylsulfonyl	CS(=O)(=O)N1CC(F)CC1=O	CS(=O)(=O)N1CC(F)[CH-]C1=O	1437.0
formyl	O=CN1CC(F)CC1=O	O=CN1CC(F)[CH-]C1=O	1440.2
carbamoyl	NC(=O)N1CC(F)CC1=O	NC(=O)N1CC(F)[CH-]C1=O	1451.2
trifluoromethyl	O=C1CC(F)CN1C(F)(F)F	O=C1[CH-]C(F)CN1C(F)(F)F	1451.8
acetoxy	CC(=O)ON1CC(F)CC1=O	CC(=O)ON1CC(F)[CH-]C1=O	1452.6
methoxycarbonyl	COC(=O)N1CC(F)CC1=O	COC(=O)N1CC(F)[CH-]C1=O	1465.3
acetamido	CC(=O)NN1CC(F)CC1=O	CC(=O)NN1CC(F)[CH-]C1=O	1465.6
chloro	O=C1CC(F)CN1Cl	O=C1[CH-]C(F)CN1Cl	1466.0
hydroxy	O=C1CC(F)CN1O	O=C1[CH-]C(F)CN1O	1470.8
ethynyl	C#CN1CC(F)CC1=O	C#CN1CC(F)[CH-]C1=O	1471.6
phenyl	O=C1CC(F)CN1c1ccccc1	O=C1[CH-]C(F)CN1c1ccccc1	1478.2
mercapto	O=C1CC(F)CN1S	O=C1[CH-]C(F)CN1S	1481.3
vinyl	C=CN1CC(F)CC1=O	C=CN1CC(F)[CH-]C1=O	1481.8
methoxy	CON1CC(F)CC1=O	CON1CC(F)[CH-]C1=O	1483.4
methylthio	CSN1CC(F)CC1=O	CSN1CC(F)[CH-]C1=O	1485.5
aminomethyl	NCN1CC(F)CC1=O	NCN1CC(F)[CH-]C1=O	1510.4
cyclopropyl	O=C1CC(F)CN1C1CC1	O=C1[CH-]C(F)CN1C1CC1	1510.7
tert-butyl	CC(C)(C)N1CC(F)CC1=O	CC(C)(C)N1CC(F)[CH-]C1=O	1512.2
H	O=C1CC(F)CN1	O=C1[CH-]C(F)CN1	1514.7